Vibrations (computed, isolated molecules, harmonic)

C(=N/[C@]12CNC[C@@H]1CCCCO2)/c1ccncn1, C13H18N4O:

Frequencies (harmonic, cm-1): 28, 38, 61, 87, 111, 125, 146, 186, 210, 242, 287, 305, 322, 349, 367, 411, 427, 462, 500, 505, 519, 586, 633, 676, 687, 719, 736, 785, 801, 813, 837, 846, 882, 888, 902, 937, 947, 959, 980, 988, 1006, 1018, 1026, 1038, 1066, 1085, 1096, 1098, 1123, 1134, 1144, 1182, 1184, 1194, 1206, 1217, 1257, 1263, 1268, 1271, 1293, 1316, 1319, 1331, 1337, 1362, 1386, 1392, 1402, 1407, 1414, 1419, 1427, 1478, 1481, 1490, 1498, 1499, 1503, 1516, 1518, 1592, 1625, 1713, 3003, 3015, 3023, 3030, 3036, 3044, 3047, 3069, 3078, 3083, 3089, 3090, 3096, 3110, 3180, 3190, 3223, 3558
Zero-point energy: 806.6 kJ/mol
Entropy at 298.15 K (vibrations below 60 cm^-1 counted as 60): 518.0 J/(mol K)
Rotational constants (GHz): 0.806, 0.325, 0.278

C(=N\[C@]12CNC[C@H]1CCCCO2)/c1ccncn1, C13H18N4O:

Frequencies (harmonic, cm-1): 28, 45, 66, 94, 117, 164, 191, 223, 252, 262, 272, 324, 336, 342, 370, 380, 459, 480, 489, 519, 541, 563, 591, 638, 683, 734, 758, 789, 823, 846, 860, 867, 885, 899, 915, 944, 969, 986, 989, 1006, 1007, 1016, 1023, 1037, 1061, 1082, 1088, 1105, 1118, 1139, 1149, 1164, 1180, 1182, 1211, 1212, 1237, 1251, 1276, 1281, 1295, 1301, 1323, 1328, 1338, 1359, 1367, 1382, 1397, 1409, 1411, 1422, 1431, 1445, 1477, 1488, 1492, 1504, 1507, 1513, 1530, 1598, 1628, 1693, 2978, 3000, 3025, 3027, 3034, 3054, 3068, 3070, 3076, 3080, 3082, 3094, 3112, 3144, 3180, 3191, 3225, 3538
Zero-point energy: 808.3 kJ/mol
Entropy at 298.15 K (vibrations below 60 cm^-1 counted as 60): 510.5 J/(mol K)
Rotational constants (GHz): 0.986, 0.209, 0.195

C(=N\[C@]12CNC[C@@H]1CCCCO2)/c1ccncn1, C13H18N4O:

Frequencies (harmonic, cm-1): 28, 44, 60, 83, 115, 126, 164, 190, 225, 256, 265, 291, 316, 337, 379, 392, 434, 456, 495, 513, 526, 564, 614, 653, 685, 702, 770, 793, 799, 811, 847, 864, 886, 894, 915, 947, 962, 986, 988, 1005, 1006, 1023, 1031, 1042, 1069, 1082, 1088, 1095, 1123, 1134, 1144, 1180, 1184, 1197, 1211, 1213, 1255, 1264, 1266, 1279, 1292, 1316, 1322, 1334, 1338, 1359, 1364, 1385, 1394, 1400, 1412, 1422, 1425, 1474, 1479, 1490, 1499, 1503, 1505, 1518, 1519, 1598, 1627, 1698, 3004, 3017, 3025, 3029, 3037, 3042, 3048, 3068, 3076, 3084, 3086, 3098, 3113, 3121, 3181, 3191, 3224, 3562
Zero-point energy: 807.1 kJ/mol
Entropy at 298.15 K (vibrations below 60 cm^-1 counted as 60): 519.4 J/(mol K)
Rotational constants (GHz): 0.710, 0.265, 0.235

C(=N/[C@]12OCCC[C@H]1CN[C@H]1CCC[C@H]12)/[C@H]1CCCNC1, C17H29N3O:

Frequencies (harmonic, cm-1): 24, 34, 44, 66, 76, 109, 118, 155, 174, 199, 223, 243, 256, 281, 309, 323, 343, 363, 382, 401, 407, 432, 453, 470, 496, 518, 566, 574, 614, 629, 655, 679, 714, 767, 778, 808, 820, 827, 851, 869, 875, 886, 893, 914, 924, 925, 934, 937, 945, 959, 977, 989, 997, 1021, 1032, 1046, 1056, 1057, 1068, 1089, 1096, 1106, 1124, 1130, 1135, 1148, 1157, 1168, 1170, 1183, 1192, 1219, 1231, 1238, 1243, 1251, 1274, 1285, 1289, 1294, 1301, 1310, 1312, 1317, 1328, 1335, 1339, 1347, 1348, 1357, 1368, 1369, 1381, 1382, 1389, 1394, 1400, 1404, 1406, 1422, 1426, 1472, 1481, 1485, 1487, 1489, 1492, 1496, 1500, 1502, 1505, 1512, 1520, 1526, 1703, 2970, 2977, 3007, 3012, 3012, 3019, 3024, 3034, 3036, 3039, 3041, 3042, 3055, 3065, 3072, 3072, 3073, 3078, 3078, 3085, 3086, 3090, 3100, 3106, 3111, 3117, 3144, 3505, 3522
Zero-point energy: 1195.6 kJ/mol
Entropy at 298.15 K (vibrations below 60 cm^-1 counted as 60): 579.1 J/(mol K)
Rotational constants (GHz): 0.504, 0.220, 0.186

C(=N/[C@]12OCCC[C@@H]1CN[C@@H]1CCC[C@H]12)/[C@@H]1CCCNC1, C17H29N3O:

Frequencies (harmonic, cm-1): 20, 37, 42, 64, 86, 120, 129, 157, 169, 174, 199, 232, 250, 272, 321, 345, 361, 372, 379, 395, 414, 431, 450, 467, 487, 502, 538, 568, 571, 603, 636, 656, 708, 748, 762, 782, 802, 841, 859, 878, 884, 891, 900, 912, 915, 915, 947, 965, 969, 971, 978, 983, 1006, 1012, 1026, 1031, 1066, 1073, 1091, 1112, 1123, 1127, 1134, 1142, 1158, 1161, 1165, 1176, 1182, 1190, 1192, 1210, 1231, 1233, 1238, 1248, 1260, 1272, 1278, 1283, 1302, 1308, 1314, 1318, 1324, 1329, 1339, 1342, 1356, 1376, 1376, 1379, 1384, 1385, 1389, 1390, 1401, 1413, 1420, 1425, 1429, 1483, 1485, 1487, 1488, 1491, 1494, 1494, 1501, 1504, 1511, 1513, 1516, 1522, 1705, 2915, 2930, 3004, 3008, 3015, 3016, 3021, 3031, 3033, 3036, 3038, 3039, 3041, 3060, 3068, 3070, 3074, 3076, 3078, 3086, 3089, 3090, 3095, 3104, 3110, 3121, 3135, 3516, 3538
Zero-point energy: 1195.1 kJ/mol
Entropy at 298.15 K (vibrations below 60 cm^-1 counted as 60): 579.7 J/(mol K)
Rotational constants (GHz): 0.455, 0.247, 0.188

C(=N/[C@H]1[C@H]2CC[C@H]2CCC[C@H]1/N=N\c1c[nH]nn1)/c1nnc[nH]1, C14H19N9:

Frequencies (harmonic, cm-1): 30, 33, 55, 65, 81, 90, 103, 125, 145, 163, 181, 196, 239, 254, 264, 291, 294, 335, 369, 392, 409, 450, 496, 541, 558, 587, 614, 630, 654, 676, 686, 699, 704, 733, 750, 776, 794, 827, 836, 845, 851, 872, 882, 906, 925, 944, 964, 968, 971, 976, 977, 1008, 1024, 1029, 1036, 1038, 1045, 1052, 1067, 1091, 1103, 1122, 1124, 1157, 1162, 1186, 1202, 1224, 1240, 1242, 1246, 1257, 1271, 1276, 1287, 1297, 1319, 1322, 1336, 1337, 1348, 1367, 1370, 1381, 1387, 1395, 1400, 1407, 1410, 1449, 1478, 1481, 1492, 1493, 1495, 1501, 1511, 1556, 1560, 1589, 1699, 2985, 3020, 3027, 3033, 3049, 3051, 3062, 3067, 3068, 3072, 3091, 3102, 3112, 3127, 3129, 3276, 3298, 3326, 3664
Zero-point energy: 906.9 kJ/mol
Entropy at 298.15 K (vibrations below 60 cm^-1 counted as 60): 593.1 J/(mol K)
Rotational constants (GHz): 0.326, 0.205, 0.139